Molecules relaxed and distorted, computed positions (Å). Atoms in the order of the SMILES, hydrogens last

## C#C[C@@H]1CC[C@H](CCO)C1=O

35.5 kcal/mol higher:
atom x y z
C1 1.758 -1.031 2.886
C2 0.698 -0.809 2.415
C3 -0.672 -0.519 1.780
C4 -1.186 -1.719 0.893
C5 -0.402 -1.506 -0.368
C6 -0.386 0.023 -0.624
C7 0.482 0.542 -1.701
C8 0.388 1.915 -2.087
O9 0.850 2.942 -1.205
C10 -0.442 0.555 0.800
O11 -0.393 1.722 1.085
H12 2.771 -1.327 3.160
H13 -1.288 -0.233 2.576
H14 -2.303 -1.577 0.845
H15 -0.998 -2.589 1.453
H16 -0.909 -2.111 -1.211
H17 0.578 -1.809 -0.212
H18 -1.472 0.329 -0.996
H19 0.573 -0.184 -2.497
H20 1.531 0.382 -1.123
H21 -0.564 2.125 -2.474
H22 1.037 2.058 -3.047
H23 0.336 2.766 -0.421

Relaxed:
atom x y z
C1 1.774 -1.075 2.809
C2 0.675 -0.822 2.381
C3 -0.635 -0.519 1.809
C4 -1.169 -1.683 0.961
C5 -0.445 -1.505 -0.375
C6 -0.476 0.004 -0.628
C7 0.591 0.509 -1.599
C8 0.400 1.929 -2.119
O9 0.799 2.936 -1.219
C10 -0.453 0.605 0.773
O11 -0.348 1.773 1.057
H12 2.734 -1.290 3.204
H13 -1.313 -0.187 2.593
H14 -2.244 -1.558 0.823
H15 -0.990 -2.649 1.426
H16 -0.904 -2.070 -1.184
H17 0.591 -1.836 -0.278
H18 -1.465 0.271 -1.024
H19 0.578 -0.167 -2.459
H20 1.579 0.426 -1.140
H21 -0.646 2.063 -2.426
H22 1.015 2.063 -3.007
H23 0.348 2.780 -0.380

## CC[C@@H](Br)[S@](C)=O

Relaxed:
atom x y z
C1 0.219 0.986 2.294
C2 0.692 0.881 0.853
C3 -0.258 0.092 -0.023
Br4 -1.948 1.018 -0.275
S5 0.500 -0.164 -1.664
C6 -0.664 -1.396 -2.259
O7 1.759 -0.895 -1.388
H8 -0.732 1.512 2.361
H9 0.949 1.527 2.892
H10 0.092 -0.004 2.732
H11 0.833 1.872 0.418
H12 1.652 0.363 0.806
H13 -0.492 -0.885 0.400
H14 -0.300 -1.704 -3.235
H15 -1.658 -0.965 -2.342
H16 -0.646 -2.239 -1.570

79.5 kcal/mol higher:
atom x y z
C1 0.248 1.077 2.274
C2 0.657 0.942 0.837
C3 -0.263 0.133 0.061
Br4 -1.943 0.950 -0.424
S5 0.507 -0.159 -1.587
C6 -0.765 -1.386 -2.297
O7 1.827 -0.823 -1.446
H8 -0.682 1.569 2.283
H9 0.958 1.601 2.994
H10 0.205 0.109 2.709
H11 0.913 1.857 0.455
H12 1.577 0.353 0.849
H13 -0.419 -0.751 0.482
H14 -0.192 -1.812 -3.173
H15 -1.469 -1.021 -2.392
H16 -0.795 -2.190 -1.570